Calculated forces (±0.009 eV/Å), one bond to hydrogen stretched or pressed. Atoms in the order of the SMILES, hydrogens last

molecule                           bond     relaxed length (Å)  length (Å)  force on H, away from its neighbour (eV/Å)  energy above the relaxed shape (eV)
C=CC[C@H](C=C)N/C=C/c1ccc(C#N)cc1  C16–H32  1.082               1.405       -4.802                                      1.048